Bond dissociation enthalpy by substituent (computed, gas phase, 298.15 K, ±2 kJ/mol):

| substituent | molecule | product | bond dissociation enthalpy (kJ/mol) |
| --- | --- | --- | --- |
| amino | NC(N)C(=O)NCBr | NC(N)[C]=O + [NH]CBr | 418 |
| carboxy | NC(C(=O)O)C(=O)NCBr | NC([C]=O)C(=O)O + [NH]CBr | 430 |
| isopropyl | CC(C)C(N)C(=O)NCBr | CC(C)C(N)[C]=O + [NH]CBr | 413 |
| vinyl | C=CC(N)C(=O)NCBr | C=CC(N)[C]=O + [NH]CBr | 412 |
| mercapto | NC(S)C(=O)NCBr | NC(S)[C]=O + [NH]CBr | 415 |
| chloro | NC(Cl)C(=O)NCBr | NC(Cl)[C]=O + [NH]CBr | 412 |
| dimethylamino | CN(C)C(N)C(=O)NCBr | CN(C)C(N)[C]=O + [NH]CBr | 422 |
| benzyl | NC(Cc1ccccc1)C(=O)NCBr | NC([C]=O)Cc1ccccc1 + [NH]CBr | 414 |
| hydroxymethyl | NC(CO)C(=O)NCBr | NC([C]=O)CO + [NH]CBr | 418 |
| acetyl | CC(=O)C(N)C(=O)NCBr | CC(=O)C(N)[C]=O + [NH]CBr | 427 |
| methoxy | COC(N)C(=O)NCBr | COC(N)[C]=O + [NH]CBr | 415 |
| ethynyl | C#CC(N)C(=O)NCBr | C#CC(N)[C]=O + [NH]CBr | 413 |
| tert-butyl | CC(C)(C)C(N)C(=O)NCBr | CC(C)(C)C(N)[C]=O + [NH]CBr | 409 |
| cyclobutyl | NC(C(=O)NCBr)C1CCC1 | NC([C]=O)C1CCC1 + [NH]CBr | 415 |
| methyl | CC(N)C(=O)NCBr | CC(N)[C]=O + [NH]CBr | 411 |
| methoxycarbonyl | COC(=O)C(N)C(=O)NCBr | COC(=O)C(N)[C]=O + [NH]CBr | 415 |
| cyclopropyl | NC(C(=O)NCBr)C1CC1 | NC([C]=O)C1CC1 + [NH]CBr | 415 |
| aminomethyl | NCC(N)C(=O)NCBr | NCC(N)[C]=O + [NH]CBr | 414 |
| fluoro | NC(F)C(=O)NCBr | NC(F)[C]=O + [NH]CBr | 411 |
| cyano | N#CC(N)C(=O)NCBr | N#CC(N)[C]=O + [NH]CBr | 416 |
| formyl | NC(C=O)C(=O)NCBr | NC([C]=O)C=O + [NH]CBr | 424 |
| bromo | NC(Br)C(=O)NCBr | NC(Br)[C]=O + [NH]CBr | 413 |
| nitro | NC(C(=O)NCBr)[N+](=O)[O-] | NC([C]=O)[N+](=O)[O-] + [NH]CBr | 422 |
| phenyl | NC(C(=O)NCBr)c1ccccc1 | NC([C]=O)c1ccccc1 + [NH]CBr | 416 |
| trifluoromethyl | NC(C(=O)NCBr)C(F)(F)F | NC([C]=O)C(F)(F)F + [NH]CBr | 413 |
| carbamoyl | NC(=O)C(N)C(=O)NCBr | NC(=O)C(N)[C]=O + [NH]CBr | 436 |
| acetamido | CC(=O)NC(N)C(=O)NCBr | CC(=O)NC(N)[C]=O + [NH]CBr | 433 |
| methylthio | CSC(N)C(=O)NCBr | CSC(N)[C]=O + [NH]CBr | 417 |
| acetoxy | CC(=O)OC(N)C(=O)NCBr | CC(=O)OC(N)[C]=O + [NH]CBr | 422 |
| methylsulfonyl | CS(=O)(=O)C(N)C(=O)NCBr | CS(=O)(=O)C(N)[C]=O + [NH]CBr | 432 |
| hydroxy | NC(O)C(=O)NCBr | NC(O)[C]=O + [NH]CBr | 430 |
| 4-fluorophenyl | NC(C(=O)NCBr)c1ccc(F)cc1 | NC([C]=O)c1ccc(F)cc1 + [NH]CBr | 417 |
| ethyl | CCC(N)C(=O)NCBr | CCC(N)[C]=O + [NH]CBr | 412 |
| H | NCC(=O)NCBr | NC[C]=O + [NH]CBr | 409 |

| substituent | molecule | product | bond dissociation enthalpy (kJ/mol) |
| --- | --- | --- | --- |
| benzyl | COC(=O)C1CCN(Cc2ccccc2)C(=O)C1 | COC(=O)C1[CH]CN(Cc2ccccc2)C(=O)C1 + [H] | 417 |
| methoxy | COC(=O)C1CCN(OC)C(=O)C1 | COC(=O)C1[CH]CN(OC)C(=O)C1 + [H] | 422 |
| amino | COC(=O)C1CCN(N)C(=O)C1 | COC(=O)C1[CH]CN(N)C(=O)C1 + [H] | 421 |
| fluoro | COC(=O)C1CCN(F)C(=O)C1 | COC(=O)C1[CH]CN(F)C(=O)C1 + [H] | 424 |
| methoxycarbonyl | COC(=O)C1CCN(C(=O)OC)C(=O)C1 | COC(=O)C1[CH]CN(C(=O)OC)C(=O)C1 + [H] | 419 |
| formyl | COC(=O)C1CCN(C=O)C(=O)C1 | COC(=O)C1[CH]CN(C=O)C(=O)C1 + [H] | 420 |
| aminomethyl | COC(=O)C1CCN(CN)C(=O)C1 | COC(=O)C1[CH]CN(CN)C(=O)C1 + [H] | 420 |
| bromo | COC(=O)C1CCN(Br)C(=O)C1 | COC(=O)C1[CH]CN(Br)C(=O)C1 + [H] | 421 |
| hydroxy | COC(=O)C1CCN(O)C(=O)C1 | COC(=O)C1[CH]CN(O)C(=O)C1 + [H] | 421 |
| isopropyl | COC(=O)C1CCN(C(C)C)C(=O)C1 | COC(=O)C1[CH]CN(C(C)C)C(=O)C1 + [H] | 417 |
| H | COC(=O)C1CCNC(=O)C1 | COC(=O)C1[CH]CNC(=O)C1 + [H] | 421 |
| dimethylamino | COC(=O)C1CCN(N(C)C)C(=O)C1 | COC(=O)C1[CH]CN(N(C)C)C(=O)C1 + [H] | 419 |
| carbamoyl | COC(=O)C1CCN(C(N)=O)C(=O)C1 | COC(=O)C1[CH]CN(C(N)=O)C(=O)C1 + [H] | 414 |
| cyano | COC(=O)C1CCN(C#N)C(=O)C1 | COC(=O)C1[CH]CN(C#N)C(=O)C1 + [H] | 421 |
| methyl | COC(=O)C1CCN(C)C(=O)C1 | COC(=O)C1[CH]CN(C)C(=O)C1 + [H] | 419 |
| tert-butyl | COC(=O)C1CCN(C(C)(C)C)C(=O)C1 | COC(=O)C1[CH]CN(C(C)(C)C)C(=O)C1 + [H] | 421 |
| mercapto | COC(=O)C1CCN(S)C(=O)C1 | COC(=O)C1[CH]CN(S)C(=O)C1 + [H] | 420 |
| cyclopropyl | COC(=O)C1CCN(C2CC2)C(=O)C1 | COC(=O)C1[CH]CN(C2CC2)C(=O)C1 + [H] | 421 |
| chloro | COC(=O)C1CCN(Cl)C(=O)C1 | COC(=O)C1[CH]CN(Cl)C(=O)C1 + [H] | 421 |
| carboxy | COC(=O)C1CCN(C(=O)O)C(=O)C1 | COC(=O)C1[CH]CN(C(=O)O)C(=O)C1 + [H] | 416 |
| vinyl | C=CN1CCC(C(=O)OC)CC1=O | C=CN1C[CH]C(C(=O)OC)CC1=O + [H] | 419 |
| phenyl | COC(=O)C1CCN(c2ccccc2)C(=O)C1 | COC(=O)C1[CH]CN(c2ccccc2)C(=O)C1 + [H] | 416 |
| acetamido | COC(=O)C1CCN(NC(C)=O)C(=O)C1 | COC(=O)C1[CH]CN(NC(C)=O)C(=O)C1 + [H] | 424 |
| acetyl | COC(=O)C1CCN(C(C)=O)C(=O)C1 | COC(=O)C1[CH]CN(C(C)=O)C(=O)C1 + [H] | 414 |
| trifluoromethyl | COC(=O)C1CCN(C(F)(F)F)C(=O)C1 | COC(=O)C1[CH]CN(C(F)(F)F)C(=O)C1 + [H] | 421 |
| methylthio | COC(=O)C1CCN(SC)C(=O)C1 | COC(=O)C1[CH]CN(SC)C(=O)C1 + [H] | 419 |
| nitro | COC(=O)C1CCN([N+](=O)[O-])C(=O)C1 | COC(=O)C1[CH]CN([N+](=O)[O-])C(=O)C1 + [H] | 422 |
| acetoxy | COC(=O)C1CCN(OC(C)=O)C(=O)C1 | COC(=O)C1[CH]CN(OC(C)=O)C(=O)C1 + [H] | 422 |
| ethynyl | C#CN1CCC(C(=O)OC)CC1=O | C#CN1C[CH]C(C(=O)OC)CC1=O + [H] | 421 |
| ethyl | CCN1CCC(C(=O)OC)CC1=O | CCN1C[CH]C(C(=O)OC)CC1=O + [H] | 419 |
| hydroxymethyl | COC(=O)C1CCN(CO)C(=O)C1 | COC(=O)C1[CH]CN(CO)C(=O)C1 + [H] | 421 |
| methylsulfonyl | COC(=O)C1CCN(S(C)(=O)=O)C(=O)C1 | COC(=O)C1[CH]CN(S(C)(=O)=O)C(=O)C1 + [H] | 420 |

| substituent | molecule | product | bond dissociation enthalpy (kJ/mol) |
| --- | --- | --- | --- |
| methylthio | CSc1cccc(C(=O)CC#N)c1 | CSc1[c]c(C(=O)CC#N)ccc1 + [H] | 463 |
| acetyl | CC(=O)c1cccc(C(=O)CC#N)c1 | CC(=O)c1[c]c(C(=O)CC#N)ccc1 + [H] | 462 |
| aminomethyl | N#CCC(=O)c1cccc(CN)c1 | N#CCC(=O)c1[c]c(CN)ccc1 + [H] | 468 |
| benzyl | N#CCC(=O)c1cccc(Cc2ccccc2)c1 | N#CCC(=O)c1[c]c(Cc2ccccc2)ccc1 + [H] | 466 |
| carbamoyl | N#CCC(=O)c1cccc(C(N)=O)c1 | N#CCC(=O)c1[c]c(C(N)=O)ccc1 + [H] | 455 |
| ethyl | CCc1cccc(C(=O)CC#N)c1 | CCc1[c]c(C(=O)CC#N)ccc1 + [H] | 466 |
| vinyl | C=Cc1cccc(C(=O)CC#N)c1 | C=Cc1[c]c(C(=O)CC#N)ccc1 + [H] | 465 |
| ethynyl | C#Cc1cccc(C(=O)CC#N)c1 | C#Cc1[c]c(C(=O)CC#N)ccc1 + [H] | 473 |
| tert-butyl | CC(C)(C)c1cccc(C(=O)CC#N)c1 | CC(C)(C)c1[c]c(C(=O)CC#N)ccc1 + [H] | 461 |
| dimethylamino | CN(C)c1cccc(C(=O)CC#N)c1 | CN(C)c1[c]c(C(=O)CC#N)ccc1 + [H] | 461 |
| fluoro | N#CCC(=O)c1cccc(F)c1 | N#CCC(=O)c1[c]c(F)ccc1 + [H] | 479 |
| methylsulfonyl | CS(=O)(=O)c1cccc(C(=O)CC#N)c1 | CS(=O)(=O)c1[c]c(C(=O)CC#N)ccc1 + [H] | 471 |
| H | N#CCC(=O)c1ccccc1 | N#CCC(=O)c1[c]cccc1 + [H] | 469 |
| isopropyl | CC(C)c1cccc(C(=O)CC#N)c1 | CC(C)c1[c]c(C(=O)CC#N)ccc1 + [H] | 467 |
| amino | N#CCC(=O)c1cccc(N)c1 | N#CCC(=O)c1[c]c(N)ccc1 + [H] | 470 |
| chloro | N#CCC(=O)c1cccc(Cl)c1 | N#CCC(=O)c1[c]c(Cl)ccc1 + [H] | 476 |
| trifluoromethyl | N#CCC(=O)c1cccc(C(F)(F)F)c1 | N#CCC(=O)c1[c]c(C(F)(F)F)ccc1 + [H] | 474 |
| nitro | N#CCC(=O)c1cccc([N+](=O)[O-])c1 | N#CCC(=O)c1[c]c([N+](=O)[O-])ccc1 + [H] | 480 |
| cyclopropyl | N#CCC(=O)c1cccc(C2CC2)c1 | N#CCC(=O)c1[c]c(C2CC2)ccc1 + [H] | 464 |
| acetamido | CC(=O)Nc1cccc(C(=O)CC#N)c1 | CC(=O)Nc1[c]c(C(=O)CC#N)ccc1 + [H] | 465 |
| phenyl | N#CCC(=O)c1cccc(-c2ccccc2)c1 | N#CCC(=O)c1[c]c(-c2ccccc2)ccc1 + [H] | 466 |
| bromo | N#CCC(=O)c1cccc(Br)c1 | N#CCC(=O)c1[c]c(Br)ccc1 + [H] | 474 |
| methoxy | COc1cccc(C(=O)CC#N)c1 | COc1[c]c(C(=O)CC#N)ccc1 + [H] | 466 |
| carboxy | N#CCC(=O)c1cccc(C(=O)O)c1 | N#CCC(=O)c1[c]c(C(=O)O)ccc1 + [H] | 473 |
| acetoxy | CC(=O)Oc1cccc(C(=O)CC#N)c1 | CC(=O)Oc1[c]c(C(=O)CC#N)ccc1 + [H] | 469 |
| hydroxymethyl | N#CCC(=O)c1cccc(CO)c1 | N#CCC(=O)c1[c]c(CO)ccc1 + [H] | 467 |
| hydroxy | N#CCC(=O)c1cccc(O)c1 | N#CCC(=O)c1[c]c(O)ccc1 + [H] | 472 |
| methyl | Cc1cccc(C(=O)CC#N)c1 | Cc1[c]c(C(=O)CC#N)ccc1 + [H] | 467 |
| mercapto | N#CCC(=O)c1cccc(S)c1 | N#CCC(=O)c1[c]c(S)ccc1 + [H] | 468 |
| formyl | N#CCC(=O)c1cccc(C=O)c1 | N#CCC(=O)c1[c]c(C=O)ccc1 + [H] | 471 |
| methoxycarbonyl | COC(=O)c1cccc(C(=O)CC#N)c1 | COC(=O)c1[c]c(C(=O)CC#N)ccc1 + [H] | 472 |
| cyano | N#CCC(=O)c1cccc(C#N)c1 | N#CCC(=O)c1[c]c(C#N)ccc1 + [H] | 476 |